# Calculated bond strengths (gas phase, 298.15 K, ±2 kJ/mol)

## C1=CCN(Cc2ccccc2)C=C1

bond	radicals formed	bond dissociation enthalpy (kJ/mol)
C-N	C1=CC[N]C=C1 + [CH2]c1ccccc1 (benzyl radical)	206.3
C-C	[CH2]N1C=CC=CC1 + [c]1ccccc1 (phenyl radical)	386.2
C-H	[C]1=CCN(Cc2ccccc2)C=C1 + [H] (hydrogen atom)	465.0
C-H	[C]1=CC=CN(Cc2ccccc2)C1 + [H] (hydrogen atom)	469.2
C-H	[CH]1C=CC=CN1Cc1ccccc1 + [H] (hydrogen atom)	285.1
C-H	[CH](c1ccccc1)N1C=CC=CC1 + [H] (hydrogen atom)	342.8
C-H	[c]1ccccc1CN1C=CC=CC1 + [H] (hydrogen atom)	471.0
C-H	[c]1cccc(CN2C=CC=CC2)c1 + [H] (hydrogen atom)	470.6
C-H	[c]1ccc(CN2C=CC=CC2)cc1 + [H] (hydrogen atom)	471.8
C-H	[C]1=CC=CCN1Cc1ccccc1 + [H] (hydrogen atom)	450.0
C-H	[C]1=CN(Cc2ccccc2)CC=C1 + [H] (hydrogen atom)	482.7

## FC(F)(F)BCCCl

bond	radicals formed	bond dissociation enthalpy (kJ/mol)
C-F	[F] (fluorine atom) + F[C](F)BCCCl	441.3
C-B	F[C](F)F + [BH]CCCl	434.1
C-B	[BH]C(F)(F)F + [CH2]CCl	445.6
C-C	[CH2]BC(F)(F)F + [CH2]Cl	330.0
C-Cl	[CH2]CBC(F)(F)F + [Cl] (chlorine atom)	350.3
B-H	FC(F)(F)[B]CCCl + [H] (hydrogen atom)	446.7
C-H	FC(F)(F)B[CH]CCl + [H] (hydrogen atom)	379.3
C-H	FC(F)(F)BC[CH]Cl + [H] (hydrogen atom)	382.4

## CSCCc1cccc(NC(C)=O)c1

bond	radicals formed	bond dissociation enthalpy (kJ/mol)
C-S	[CH3] (methyl radical) + CC(=O)Nc1cccc(CC[S])c1	309.2
C-S	C[S] + [CH2]Cc1cccc(NC(C)=O)c1	309.6
C-C	[CH2]SC + [CH2]c1cccc(NC(C)=O)c1	295.5
C-C	[CH2]CSC + CC(=O)Nc1c[c]ccc1	429.7
C-N	CSCCc1c[c]ccc1 + CC([NH])=O	460.3
C-N	CSCCc1cccc([NH])c1 + C[C]=O (acetyl radical)	348.7
C-C	CSCCc1cccc(N[C]=O)c1 + [CH3] (methyl radical)	367.5
C-H	[CH2]SCCc1cccc(NC(C)=O)c1 + [H] (hydrogen atom)	392.3
C-H	CS[CH]Cc1cccc(NC(C)=O)c1 + [H] (hydrogen atom)	392.3
C-H	CSC[CH]c1cccc(NC(C)=O)c1 + [H] (hydrogen atom)	362.2
C-H	CSCCc1[c]ccc(NC(C)=O)c1 + [H] (hydrogen atom)	473.5
C-H	CSCCc1c[c]cc(NC(C)=O)c1 + [H] (hydrogen atom)	470.6
C-H	CSCCc1cc[c]c(NC(C)=O)c1 + [H] (hydrogen atom)	473.4
N-H	CSCCc1cccc([N]C(C)=O)c1 + [H] (hydrogen atom)	402.2
C-H	[CH2]C(=O)Nc1cccc(CCSC)c1 + [H] (hydrogen atom)	409.6
C-H	CSCCc1[c]c(NC(C)=O)ccc1 + [H] (hydrogen atom)	473.8

## C=CC1CCC(CC)C1

bond	radicals formed	bond dissociation enthalpy (kJ/mol)
C-C	[CH]=C (vinyl radical) + CCC1C[CH]CC1	406.9
C-C	C=CC1C[CH]CC1 + [CH2]C (ethyl radical)	356.5
C-C	[CH2]C1CCC(C=C)C1 + [CH3] (methyl radical)	373.8
C-H	[CH]=CC1CCC(CC)C1 + [H] (hydrogen atom)	464.9
C-H	C=[C]C1CCC(CC)C1 + [H] (hydrogen atom)	451.9
C-H	C=C[C]1CCC(CC)C1 + [H] (hydrogen atom)	339.2
C-H	C=CC1[CH]CC(CC)C1 + [H] (hydrogen atom)	403.7
C-H	C=CC1C[CH]C(CC)C1 + [H] (hydrogen atom)	403.5
C-H	C=CC1CC[C](CC)C1 + [H] (hydrogen atom)	401.4
C-H	C=CC1CCC([CH]C)C1 + [H] (hydrogen atom)	412.8
C-H	[CH2]CC1CCC(C=C)C1 + [H] (hydrogen atom)	424.6
C-H	C=CC1[CH]C(CC)CC1 + [H] (hydrogen atom)	405.2

## COC(=O)CN(C)C(=O)CS(C)(=O)=O

bond	radicals formed	bond dissociation enthalpy (kJ/mol)
C-O	[CH3] (methyl radical) + CN(CC([O])=O)C(=O)CS(C)(=O)=O	376.2
C-O	C[O] (methoxy radical) + CN(C[C]=O)C(=O)CS(C)(=O)=O	424.2
C-C	CO[C]=O + [CH2]N(C)C(=O)CS(C)(=O)=O	362.0
C-N	[CH2]C(=O)OC + C[N]C(=O)CS(C)(=O)=O	363.8
C-N	COC(=O)C[N]C(=O)CS(C)(=O)=O + [CH3] (methyl radical)	388.6
C-N	C[N]CC(=O)OC + CS(=O)(=O)C[C]=O	410.9
C-C	COC(=O)CN(C)[C]=O + [CH2]S(C)(=O)=O	377.4
C-S	[CH2]C(=O)N(C)CC(=O)OC + C[S](=O)=O	290.4
C-S	COC(=O)CN(C)C(=O)C[S](=O)=O + [CH3] (methyl radical)	315.5
C-H	[CH2]OC(=O)CN(C)C(=O)CS(C)(=O)=O + [H] (hydrogen atom)	420.2
C-H	COC(=O)[CH]N(C)C(=O)CS(C)(=O)=O + [H] (hydrogen atom)	374.5
C-H	[CH2]N(CC(=O)OC)C(=O)CS(C)(=O)=O + [H] (hydrogen atom)	398.3
C-H	COC(=O)CN(C)C(=O)[CH]S(C)(=O)=O + [H] (hydrogen atom)	421.3
C-H	[CH2]S(=O)(=O)CC(=O)N(C)CC(=O)OC + [H] (hydrogen atom)	440.8

## NC(=O)c1cccc(NCc2ccccc2)c1

bond	radicals formed	bond dissociation enthalpy (kJ/mol)
C-N	[NH2] (amino radical) + O=[C]c1cccc(NCc2ccccc2)c1	410.5
C-C	N[C]=O + [c]1cccc(NCc2ccccc2)c1	422.7
C-N	NC(=O)c1c[c]ccc1 + [NH]Cc1ccccc1	427.4
C-N	[NH]c1cccc(C(N)=O)c1 + [CH2]c1ccccc1 (benzyl radical)	259.1
C-C	[CH2]Nc1cccc(C(N)=O)c1 + [c]1ccccc1 (phenyl radical)	393.4
N-H	[NH]C(=O)c1cccc(NCc2ccccc2)c1 + [H] (hydrogen atom)	462.2
C-H	NC(=O)c1[c]ccc(NCc2ccccc2)c1 + [H] (hydrogen atom)	467.9
C-H	NC(=O)c1c[c]cc(NCc2ccccc2)c1 + [H] (hydrogen atom)	470.9
C-H	NC(=O)c1cc[c]c(NCc2ccccc2)c1 + [H] (hydrogen atom)	473.2
N-H	NC(=O)c1cccc([N]Cc2ccccc2)c1 + [H] (hydrogen atom)	374.7
C-H	NC(=O)c1cccc(N[CH]c2ccccc2)c1 + [H] (hydrogen atom)	339.1
C-H	NC(=O)c1cccc(NCc2[c]cccc2)c1 + [H] (hydrogen atom)	470.2
C-H	NC(=O)c1cccc(NCc2c[c]ccc2)c1 + [H] (hydrogen atom)	469.5
C-H	NC(=O)c1cccc(NCc2cc[c]cc2)c1 + [H] (hydrogen atom)	472.3
C-H	NC(=O)c1[c]c(NCc2ccccc2)ccc1 + [H] (hydrogen atom)	467.8

## C=CC(C#CC)NC=CBr

bond	radicals formed	bond dissociation enthalpy (kJ/mol)
C-C	[CH]=C (vinyl radical) + CC#C[CH]NC=CBr	338.5
C-C	C=C[CH]NC=CBr + [C]#CC	417.1
C-C	[C]#CC(C=C)NC=CBr + [CH3] (methyl radical)	525.0
C-N	C=C[CH]C#CC + [NH]C=CBr	204.9
C-N	C=CC([NH])C#CC + [CH]=CBr	423.9
C-Br	[CH]=CNC(C#CC)C=C + [Br] (bromine atom)	352.5
C-H	[CH]=CC(C#CC)NC=CBr + [H] (hydrogen atom)	469.0
C-H	C=[C]C(C#CC)NC=CBr + [H] (hydrogen atom)	459.4
C-H	C=C[C](C#CC)NC=CBr + [H] (hydrogen atom)	291.8
C-H	[CH2]C#CC(C=C)NC=CBr + [H] (hydrogen atom)	381.8
N-H	C=CC(C#CC)[N]C=CBr + [H] (hydrogen atom)	366.8
C-H	C=CC(C#CC)N[C]=CBr + [H] (hydrogen atom)	443.3
C-H	C=CC(C#CC)NC=[C]Br + [H] (hydrogen atom)	470.5